**Enthalpies of isomers, calculated (isolated molecules, 298.15 K)**

C8H12N4 (±0.9 kJ/mol)

isomer	enthalpy above the lowest of these (kJ/mol)
N#C[C@H]1N[C@@H](N)C[C@H]1C#CCN	0.0
N#C[C@H]1N[C@H](N)C[C@H]1C#CCN	5.1
N#C[C@H]1N[C@H](N)C[C@@H]1C#CCN	6.2
N#C[C@H]1N[C@@H](N)C[C@@H]1C#CCN	8.2

C8H12O2 (±1.9 kJ/mol)

isomer	enthalpy above the lowest of these (kJ/mol)
O=C(O)C/C=C/CC1CC1	0.0
C=CC/C=C/COC(C)=O	5.8
C=CCC(=O)OCC(=C)C	6.3
C=CC/C=C/CC(=O)OC	17.9
C#CCCCCCC(=O)O	20.2
C=CCC(=O)OCC1CC1	40.9
C#CC[C@H](C)COC(C)=O	42.9
C#CCCCCOC(C)=O	50.4
C#CC[C@H](C)CC(=O)OC	52.7
C#CCCC(=O)OCCC	52.8
C#CCCCCC(=O)OC	61.0
C#CCOC(=O)CC(C)C	64.0

C5H7NO2 (±0.8 kJ/mol)

isomer	enthalpy above the lowest of these (kJ/mol)
NC(=O)/C=C\CC=O	0.0
NC(=O)/C=C/CC=O	2.9

C11H10OS (±2 kJ/mol)

isomer	enthalpy above the lowest of these (kJ/mol)
C(=C\c1ccco1)/Cc1cccs1	0.0
C(=C\c1cccs1)/Cc1ccco1	0.4
O=C[C@@H]1C=C[C@H](c2cccs2)C=C1	10.7
O=C/C=C/C=C/C=C/c1cccs1	26.2
c1coc([C@H]2C[C@@H]2c2cccs2)c1	35.3
CC#CCC(=S)Oc1ccccc1	87.7
C#CCCC(=O)/C=C/c1cccs1	102.0
CC#CC(=S)COc1ccccc1	123.8
C#CC[C@H](C=O)/C=C/c1cccs1	140.5
C#CCC(=S)COc1ccccc1	145.6
C#C/C=C/OCC(=C)c1cccs1	201.1
C#C[C@H](/C=C/c1cccs1)OC=C	219.5

C19H24N2 (±1.3 kJ/mol)

isomer	enthalpy above the lowest of these (kJ/mol)
C(=C/[C@H]1CCC[C@H]2CCCC[C@@H]21)/c1ccc2cn[nH]c2c1	0.0
C(=C\[C@H]1CCC[C@H]2CCCC[C@H]21)/c1ccc2cn[nH]c2c1	5.8
C(=C/[C@H]1CCC[C@@H]2CCCC[C@@H]21)/c1ccc2cn[nH]c2c1	17.9
C(=C/[C@H]1CCC[C@H]2CCCC[C@H]21)/c1ccc2cn[nH]c2c1	18.6

C9H16O2 (±0.9 kJ/mol)

isomer	enthalpy above the lowest of these (kJ/mol)
C#C[C@H](O)[C@H](O)CC(C)(C)C	0.0
C#C[C@H](O)[C@@H](O)CC(C)(C)C	0.3

C9H14FN3S2 (±1 kJ/mol)

isomer	enthalpy above the lowest of these (kJ/mol)
CN[C@H]1C[C@@H](S)Cc2c(F)n[nH]c2[C@H]1S	0.0
CN[C@H]1C[C@@H](S)Cc2c(F)n[nH]c2[C@@H]1S	5.4
CN[C@H]1C[C@H](S)Cc2c(F)n[nH]c2[C@@H]1S	5.5
CN[C@H]1C[C@H](S)Cc2c(F)n[nH]c2[C@H]1S	8.5

C12H19NOS (±3 kJ/mol)

isomer	enthalpy above the lowest of these (kJ/mol)
O=C(NC1CCCCC1)[C@]12CCC[C@H]1S2	0.0
CSCc1c(CN)cc(C)cc1CCO	47.5
C[C@H]1SC[C@@H](C#N)C[C@@]1(C=O)C(C)(C)C	71.3
CS[C@H](COC(C)(C)C)c1ccncc1	71.7
C=C[C@H]1CN[C@@H]2C[C@H](C(C)=O)CS[C@H]2C1	75.0
O[C@H]([C@H]1CCCCSCC1)n1cccc1	87.0
COc1ccn(CCC[C@H]2CCSC2)c1	126.0